# Bond dissociation enthalpies, computed (isolated molecules, 298.15 K, ±2 kJ/mol)

## C#CCOCOCCOC

bond,radicals formed,bond dissociation enthalpy (kJ/mol)
C-C,[C]#C + [CH2]OCOCCOC,501.9
C-O,C#C[CH2] + COCCOC[O],299.1
C-O,C#CC[O] + [CH2]OCCOC,376.5
C-O,C#CCO[CH2] + COCC[O],372.5
C-O,C#CCOC[O] + [CH2]COC,354.2
C-C,C#CCOCO[CH2] + [CH2]OC,349.1
C-O,C#CCOCOC[CH2] + C[O] (methoxy radical),356.5
C-O,C#CCOCOCC[O] + [CH3] (methyl radical),348.0
C-H,[C]#CCOCOCCOC + [H] (hydrogen atom),556.8
C-H,C#C[CH]OCOCCOC + [H] (hydrogen atom),357.5
C-H,C#CCO[CH]OCCOC + [H] (hydrogen atom),411.0
C-H,C#CCOCO[CH]COC + [H] (hydrogen atom),397.1
C-H,C#CCOCOC[CH]OC + [H] (hydrogen atom),394.4
C-H,C#CCOCOCCO[CH2] + [H] (hydrogen atom),400.3

## C=C(C)COCOCCCl

bond,radicals formed,bond dissociation enthalpy (kJ/mol)
C-C,C=[C]COCOCCCl + [CH3] (methyl radical),424.1
C-C,C=[C]C + [CH2]OCOCCCl,402.6
C-O,[CH2]C(=C)C + [O]COCCCl,301.2
C-O,C=C(C)C[O] + [CH2]OCCCl,373.1
C-O,[CH2]OCC(=C)C + [O]CCCl,370.5
C-O,C=C(C)COC[O] + [CH2]CCl,351.4
C-C,[CH2]OCOCC(=C)C + [CH2]Cl,359.6
C-Cl,[CH2]COCOCC(=C)C + [Cl] (chlorine atom),353.3
C-H,[CH]=C(C)COCOCCCl + [H] (hydrogen atom),467.8
C-H,[CH2]C(=C)COCOCCCl + [H] (hydrogen atom),373.0
C-H,C=C(C)[CH]OCOCCCl + [H] (hydrogen atom),347.2
C-H,C=C(C)CO[CH]OCCCl + [H] (hydrogen atom),405.9
C-H,C=C(C)COCO[CH]CCl + [H] (hydrogen atom),392.2
C-H,C=C(C)COCOC[CH]Cl + [H] (hydrogen atom),409.4

## C=CCCOCOCNC(C)=O

bond,radicals formed,bond dissociation enthalpy (kJ/mol)
C-C,[CH]=C (vinyl radical) + [CH2]COCOCNC(C)=O,422.4
C-C,[CH2]C=C (allyl radical) + [CH2]OCOCNC(C)=O,308.8
C-O,[CH2]CC=C + CC(=O)NCOC[O],354.9
C-O,C=CCC[O] + [CH2]OCNC(C)=O,377.1
C-O,[CH2]OCCC=C + CC(=O)NC[O],372.0
C-O,C=CCCOC[O] + [CH2]NC(C)=O,341.4
C-N,[CH2]OCOCCC=C + CC([NH])=O,402.4
C-N,C=CCCOCOC[NH] + C[C]=O (acetyl radical),405.2
C-C,C=CCCOCOCN[C]=O + [CH3] (methyl radical),373.4
C-H,[CH]=CCCOCOCNC(C)=O + [H] (hydrogen atom),466.0
C-H,C=[C]CCOCOCNC(C)=O + [H] (hydrogen atom),452.1
C-H,C=C[CH]COCOCNC(C)=O + [H] (hydrogen atom),355.2
C-H,C=CC[CH]OCOCNC(C)=O + [H] (hydrogen atom),402.3
C-H,C=CCCO[CH]OCNC(C)=O + [H] (hydrogen atom),402.8
C-H,C=CCCOCO[CH]NC(C)=O + [H] (hydrogen atom),400.9
N-H,C=CCCOCOC[N]C(C)=O + [H] (hydrogen atom),453.5
C-H,[CH2]C(=O)NCOCOCCC=C + [H] (hydrogen atom),410.5